Relaxed molecules: computed positions (Å); atoms in the order of the SMILES, hydrogens last

**Cl/C=C\OCBr**

atom,x (Å),y (Å),z (Å)
Cl1,1.886,0.705,2.228
C2,0.399,-0.085,1.899
C3,-0.133,-0.145,0.684
O4,0.470,0.423,-0.396
C5,-0.230,0.316,-1.582
Br6,-0.233,-1.512,-2.293
H7,-0.089,-0.542,2.743
H8,-1.067,-0.664,0.512
H9,-1.279,0.581,-1.475
H10,0.275,0.923,-2.319

**C#CCC[C@H](O)OC**

atom,x (Å),y (Å),z (Å)
C1,2.395,0.016,-1.918
C2,1.848,0.637,-1.039
C3,1.173,1.366,0.036
C4,0.679,0.469,1.175
C5,-0.394,-0.525,0.762
O6,0.090,-1.590,-0.008
O7,-1.392,0.204,0.096
C8,-2.539,-0.575,-0.186
H9,2.885,-0.520,-2.692
H10,0.327,1.909,-0.384
H11,1.868,2.102,0.439
H12,0.259,1.112,1.950
H13,1.509,-0.086,1.609
H14,-0.826,-1.001,1.648
H15,0.647,-1.229,-0.707
H16,-3.263,0.089,-0.650
H17,-2.303,-1.394,-0.862
H18,-2.964,-0.983,0.735

**C=C(/C=C\Cc1ccccc1)CC**

atom,x (Å),y (Å),z (Å)
C1,-2.188,-2.282,-0.553
C2,-1.353,-2.183,0.489
C3,-1.308,-0.999,1.364
C4,-1.242,0.286,0.989
C5,-1.155,0.813,-0.413
C6,0.017,1.750,-0.577
C7,1.319,1.269,-0.424
C8,2.410,2.114,-0.575
C9,2.216,3.460,-0.875
C10,0.925,3.949,-1.023
C11,-0.166,3.098,-0.874
C12,-0.413,-3.300,0.855
C13,1.053,-2.886,0.760
H14,-2.890,-1.495,-0.790
H15,-2.200,-3.169,-1.172
H16,-1.279,-1.211,2.429
H17,-1.195,1.036,1.771
H18,-2.075,1.345,-0.668
H19,-1.064,-0.019,-1.112
H20,1.472,0.223,-0.185
H21,3.412,1.725,-0.462
H22,3.064,4.119,-0.993
H23,0.764,4.993,-1.257
H24,-1.171,3.483,-0.995
H25,-0.602,-4.156,0.207
H26,-0.628,-3.620,1.879
H27,1.267,-2.048,1.424
H28,1.301,-2.581,-0.257
H29,1.709,-3.711,1.038

**O=C(C[N+](=O)[O-])O/N=C\F**

atom,x (Å),y (Å),z (Å)
O1,-0.808,0.642,1.367
C2,-0.278,0.087,0.463
C3,-0.123,-1.408,0.283
N4,-0.740,-2.093,1.447
O5,-1.924,-2.370,1.357
O6,-0.017,-2.313,2.403
O7,0.315,0.668,-0.622
N8,0.229,2.071,-0.566
C9,0.810,2.579,-1.568
F10,1.410,1.898,-2.526
H11,-0.638,-1.736,-0.613
H12,0.928,-1.677,0.255
H13,0.835,3.650,-1.680

**CC(=O)[C@H]1CC[C@@H]1S(C)(=O)=O**

atom,x (Å),y (Å),z (Å)
C1,1.969,-0.392,2.269
C2,1.340,0.231,1.052
O3,1.841,1.167,0.466
C4,0.036,-0.364,0.597
C5,-1.181,-0.328,1.562
C6,-2.073,0.011,0.345
C7,-0.798,0.435,-0.414
S8,-0.751,-0.064,-2.110
C9,0.794,0.555,-2.695
O10,-1.806,0.625,-2.795
O11,-0.700,-1.500,-2.144
H12,2.073,-1.467,2.126
H13,1.318,-0.244,3.132
H14,2.938,0.058,2.459
H15,0.200,-1.382,0.238
H16,-1.112,0.510,2.254
H17,-1.407,-1.237,2.112
H18,-2.840,0.768,0.467
H19,-2.505,-0.887,-0.095
H20,-0.596,1.504,-0.368
H21,0.788,1.638,-2.633
H22,0.872,0.227,-3.729
H23,1.599,0.137,-2.096

**CC#C[C@H](C)N=[N+]=[N-]**

atom,x (Å),y (Å),z (Å)
C1,2.237,1.765,0.639
C2,0.972,1.102,0.342
C3,-0.081,0.566,0.101
C4,-1.318,-0.146,-0.224
C5,-1.518,-1.367,0.666
N6,-1.364,-0.533,-1.661
N7,-0.340,-1.104,-2.047
N8,0.556,-1.625,-2.506
H9,2.125,2.847,0.597
H10,2.587,1.495,1.633
H11,2.997,1.472,-0.082
H12,-2.164,0.528,-0.114
H13,-1.533,-1.067,1.712
H14,-2.456,-1.858,0.417
H15,-0.700,-2.072,0.525